Geometry, computed (isolated molecules, Å, at the energy minimum):

CO[C@@H]1C[C@@H](C(N)=O)[C@H](C)[C@@H](C(C)(C)C)C1, C13H25NO2

41
CO[C@@H]1C[C@@H](C(N)=O)[C@H](C)[C@@H](C(C)(C)C)C1
C -3.381 -1.164 0.582
O -2.641 -0.614 -0.483
C -2.127 0.684 -0.210
C -1.536 1.193 -1.502
C -0.312 0.367 -1.893
C 0.254 0.985 -3.158
N 0.096 0.251 -4.293
O 0.800 2.073 -3.165
C 0.760 0.336 -0.788
C 1.954 -0.460 -1.310
C 0.151 -0.185 0.538
C 1.145 -0.287 1.743
C 1.971 -1.577 1.669
C 0.386 -0.370 3.074
C 2.071 0.928 1.819
C -1.071 0.674 0.887
H -3.880 -2.050 0.200
H -4.134 -0.457 0.944
H -2.742 -1.454 1.421
H -2.960 1.328 0.101
H -2.290 1.155 -2.290
H -1.231 2.234 -1.377
H -0.633 -0.659 -2.094
H 0.358 0.666 -5.168
H -0.428 -0.602 -4.290
H 1.075 1.373 -0.638
H 1.712 -1.522 -1.384
H 2.832 -0.355 -0.680
H 2.237 -0.108 -2.302
H -0.215 -1.203 0.352
H 2.631 -1.640 2.536
H 2.587 -1.650 0.780
H 1.310 -2.446 1.691
H -0.368 -1.161 3.054
H 1.091 -0.606 3.872
H -0.103 0.567 3.335
H 1.501 1.857 1.862
H 2.747 0.990 0.968
H 2.680 0.872 2.723
H -0.763 1.710 1.062
H -1.533 0.331 1.809

Rotational constants (GHz): 0.638, 0.424, 0.304

Cn1ncnc1S[C@@H]1CC[C@@H]1C(=O)O, C8H11N3O2S

25
Cn1ncnc1S[C@@H]1CC[C@@H]1C(=O)O
C -2.433 -2.882 0.317
N -1.806 -1.831 1.087
N -2.198 -1.578 2.359
C -1.396 -0.596 2.718
N -0.503 -0.213 1.770
C -0.790 -1.018 0.750
S 0.034 -1.063 -0.785
C 0.181 0.713 -1.076
C 0.907 1.098 -2.377
C 1.467 2.326 -1.627
C 1.182 1.611 -0.290
C 2.391 0.864 0.243
O 3.445 0.812 -0.336
O 2.215 0.268 1.424
H -3.493 -2.883 0.548
H -2.276 -2.676 -0.738
H -2.001 -3.846 0.571
H -1.452 -0.144 3.692
H -0.815 1.148 -1.028
H 1.707 0.394 -2.600
H 0.291 1.252 -3.258
H 2.508 2.574 -1.806
H 0.836 3.203 -1.750
H 0.730 2.187 0.514
H 1.267 0.282 1.678

Rotational constants (GHz): 1.213, 0.425, 0.366

Cn1ncnc1S[C@@H]1CC[C@H]1C(=O)O, C8H11N3O2S

25
Cn1ncnc1S[C@@H]1CC[C@H]1C(=O)O
C 2.258 1.302 -2.829
N 0.927 0.834 -2.520
N 0.020 0.603 -3.505
C -1.028 0.177 -2.835
N -0.858 0.109 -1.486
C 0.393 0.530 -1.327
S 1.271 0.684 0.167
C -0.091 0.387 1.309
C 0.433 0.261 2.760
C 0.189 -1.265 2.707
C -0.572 -1.091 1.381
C -2.083 -1.175 1.489
O -2.664 -1.544 2.475
O -2.732 -0.784 0.390
H 2.654 1.827 -1.963
H 2.907 0.467 -3.081
H 2.189 1.981 -3.672
H -1.947 -0.091 -3.324
H -0.859 1.134 1.124
H 1.456 0.591 2.930
H -0.224 0.774 3.457
H -0.409 -1.683 3.511
H 1.105 -1.837 2.588
H -0.249 -1.709 0.545
H -2.087 -0.484 -0.292

Rotational constants (GHz): 1.159, 0.432, 0.328

C=CN1CC[C@@H]([C@@H](C#N)CC)[C@@H]([C@H](C)COCC)C1, C16H28N2O

47
C=CN1CC[C@@H]([C@@H](C#N)CC)[C@@H]([C@H](C)COCC)C1
C -1.949 2.294 2.617
C -1.366 1.122 2.905
N -0.617 0.319 2.060
C -0.741 -1.108 2.303
C 0.336 -1.869 1.554
C 0.290 -1.588 0.049
C -1.003 -2.154 -0.594
C -0.909 -2.192 -2.060
N -0.848 -2.299 -3.210
C -1.380 -3.578 -0.139
C -0.311 -4.620 -0.431
C 0.474 -0.065 -0.124
C 0.573 0.426 -1.579
C 1.776 -0.187 -2.291
C 0.652 1.945 -1.655
O 1.712 2.394 -0.836
C 1.890 3.798 -0.867
C 0.847 4.548 -0.058
C -0.579 0.711 0.665
H -1.935 2.736 1.633
H -2.444 2.838 3.406
H -1.436 0.727 3.912
H -0.641 -1.275 3.376
H -1.739 -1.472 2.014
H 0.247 -2.934 1.766
H 1.310 -1.546 1.927
H 1.138 -2.095 -0.415
H -1.840 -1.494 -0.355
H -1.610 -3.554 0.926
H -2.304 -3.854 -0.649
H 0.612 -4.416 0.111
H -0.077 -4.649 -1.495
H -0.656 -5.610 -0.138
H 1.433 0.171 0.344
H -0.335 0.156 -2.124
H 1.716 -1.272 -2.340
H 2.696 0.093 -1.777
H 1.834 0.177 -3.316
H -0.296 2.397 -1.348
H 0.835 2.246 -2.694
H 2.881 3.976 -0.453
H 1.893 4.144 -1.907
H 0.839 4.190 0.970
H -0.152 4.429 -0.475
H 1.077 5.613 -0.052
H -1.576 0.617 0.201
H -0.316 1.765 0.644

Rotational constants (GHz): 0.480, 0.275, 0.198